A relaxed molecule: computed positions (Å); atoms in the order of the SMILES, hydrogens last

C=CO[C@@H](/C=C/C)OC(F)(F)F:

{"atoms": ["C", "C", "O", "C", "C", "C", "C", "O", "C", "F", "F", "F", "H", "H", "H", "H", "H", "H", "H", "H", "H"],
 "positions": [[0.833, 0.731, 3.206], [0.459, 0.407, 1.974], [0.252, 1.376, 1.026], [-0.16, 0.918, -0.231], [0.806, -0.052, -0.836], [0.482, -1.217, -1.393], [1.475, -2.15, -2.004], [-1.44, 0.286, -0.15], [-2.507, 1.098, -0.25], [-2.55, 1.722, -1.433], [-3.593, 0.355, -0.135], [-2.536, 2.042, 0.686], [0.989, -0.05, 3.931], [0.978, 1.76, 3.497], [0.294, -0.611, 1.651], [-0.242, 1.819, -0.834], [1.838, 0.279, -0.801], [-0.558, -1.516, -1.41], [2.486, -1.749, -1.947], [1.458, -3.115, -1.498], [1.235, -2.335, -3.051]]}